Conformers, computed (gas phase, atoms numbered as in the SMILES, hydrogens last, ±0.1 kcal/mol)

O=C1N[C@@H](c2ccccc2)[C@@H]1CCl

conformer	shape	energy above the lowest (kcal/mol)
1	N3-C4-C5-C6 24°; C4-C11-C12-Cl13 71°	0.00
2	N3-C4-C5-C6 32°; C4-C11-C12-Cl13 -48°	0.38
3	N3-C4-C5-C6 31°; C4-C11-C12-Cl13 -177°	2.69

O=C1N[C@@H](c2ccccc2)[C@H]1CCl

conformer	shape	energy above the lowest (kcal/mol)
1	N3-C4-C5-C6 21°; C4-C11-C12-Cl13 -80°	0.00
2	N3-C4-C5-C6 20°; C4-C11-C12-Cl13 177°	2.17
3	N3-C4-C5-C6 -175°; C4-C11-C12-Cl13 65°	2.62

O=C1N[C@@H](c2ccccc2)[C@H]1O

conformer	shape	energy above the lowest (kcal/mol)
1	N3-C4-C5-C6 25°; C4-C11-O12-H21 48°	0.00
2	N3-C4-C5-C6 -148°; C4-C11-O12-H21 150°	1.29
3	N3-C4-C5-C6 34°; C4-C11-O12-H21 -78°	2.03

O=C1N[C@@H](c2ccccc2)[C@H]1c1cccs1

conformer	shape	energy above the lowest (kcal/mol)
1	N3-C4-C5-C6 33°; C4-C11-C12-C13 105°	0.00
2	N3-C4-C5-C6 30°; C4-C11-C12-C13 -73°	1.16

O=C1N[C@@H](c2ccco2)[C@@H]1C(F)(F)F

conformer	shape	energy above the lowest (kcal/mol)
1	N3-C4-C5-C6 -126°; C4-C10-C11-F12 -51°	0.00
2	N3-C4-C5-C6 14°; C4-C10-C11-F12 -51°	0.63

O=C1N[C@@H](c2ccco2)[C@H]1C(F)(F)F

conformer	shape	energy above the lowest (kcal/mol)
1	N3-C4-C5-C6 18°; C4-C10-C11-F12 -62°	0.00
2	N3-C4-C5-C6 -154°; C4-C10-C11-F12 56°	1.06